## Acidities of Oc1cncnc1, computed (gas phase, 298.15 K, from a machine-learned potential, ±0.4 kcal/mol)

ion formed,atom,deprotonation enthalpy (kcal/mol)
[O-]c1cncnc1,O,336.8